A relaxed molecule: calculated positions (Å); atoms in the order of the SMILES, hydrogens last

## C=CCC[C@H](C=C)C(C)C

C1: at (-2.083, -2.757, -0.714)
C2: at (-1.076, -2.264, -1.432)
C3: at (-1.002, -0.857, -1.938)
C4: at (0.228, -0.107, -1.420)
C5: at (0.215, 0.105, 0.097)
C6: at (-0.906, 1.023, 0.485)
C7: at (-1.897, 0.700, 1.314)
C8: at (1.585, 0.587, 0.617)
C9: at (1.617, 0.605, 2.140)
C10: at (2.002, 1.946, 0.064)
H11: at (-2.086, -3.783, -0.375)
H12: at (-2.936, -2.143, -0.453)
H13: at (-0.234, -2.907, -1.669)
H14: at (-1.909, -0.322, -1.654)
H15: at (-0.965, -0.871, -3.031)
H16: at (1.131, -0.662, -1.694)
H17: at (0.289, 0.860, -1.924)
H18: at (0.023, -0.864, 0.569)
H19: at (-0.900, 2.013, 0.036)
H20: at (-2.684, 1.401, 1.556)
H21: at (-1.944, -0.280, 1.772)
H22: at (2.315, -0.153, 0.271)
H23: at (2.616, 0.851, 2.503)
H24: at (1.335, -0.364, 2.553)
H25: at (0.922, 1.348, 2.532)
H26: at (2.996, 2.209, 0.424)
H27: at (1.316, 2.729, 0.393)
H28: at (2.031, 1.956, -1.025)

Bonds of each atom but hydrogen, with their lengths:
C1: C2 1.331, H11 1.081, H12 1.083
C2: C1 1.331, C3 1.497, H13 1.086
C3: C2 1.497, C4 1.531, H14 1.091, H15 1.094
C4: C3 1.531, C5 1.532, H16 1.095, H17 1.092
C5: C4 1.532, C6 1.500, C8 1.543, H18 1.095
C6: C5 1.500, C7 1.332, H19 1.087
C7: C6 1.332, H20 1.081, H21 1.083
C8: C5 1.543, C9 1.523, C10 1.525, H22 1.096
C9: C8 1.523, H23 1.091, H24 1.090, H25 1.090
C10: C8 1.525, H26 1.089, H27 1.092, H28 1.089

Double bonds: C1=C2, C6=C7

Angles: C1–C2–C3 125°, C2–C3–C4 113°, C3–C4–C5 113°, C4–C5–C6 110°, C4–C5–C8 112°, C6–C5–C8 113°, C5–C6–C7 125°, C5–C8–C9 111°, C5–C8–C10 114°, C9–C8–C10 110°